Geometry (computed, gas phase, Å, at the energy minimum)

45
C16H25N3S
H 0.8027 -1.5322 0.5031
H 2.9405 -1.5308 -5.0048
H -0.6947 0.4968 -4.1178
H -1.5420 -2.1022 0.7288
H 0.6410 1.2730 -2.0596
C -0.8537 -0.2472 -2.1074
C -0.9841 2.6927 6.0677
C 0.0825 -0.7092 0.6213
N 0.4531 0.4706 -0.1636
H 0.1148 -0.1935 4.6675
H -0.5941 -2.3259 -1.5426
H 1.3518 0.8178 0.1534
H -1.6066 0.5222 -1.9131
H 2.5758 -0.1635 -1.7714
H -1.0486 3.1848 7.0268
H -1.6783 -0.9552 -3.9761
H -2.0286 -0.4450 0.3885
C -0.4227 1.4287 5.9580
H 1.5647 -1.6005 -1.6308
H -1.7573 3.1808 2.7976
C 0.0966 -0.3241 2.0944
C 0.4302 -1.3024 -4.0470
C -1.3793 2.6906 3.6860
C 0.4855 0.2872 -1.6139
C -1.4598 3.3195 4.9168
H -2.2631 -1.8099 -1.6688
H 1.1288 -0.0931 2.3993
H 3.7266 -1.0080 -3.5093
H 2.7941 -2.5182 -3.5377
C -1.2731 -1.4948 -1.3337
C 2.8432 -1.4884 -3.9252
H -1.8969 4.3064 4.9793
C 1.6290 -0.6020 -2.0935
N -0.7905 0.7916 2.3285
H 0.3225 -2.3419 -3.6929
H -0.2257 -1.1861 2.6823
H -0.0439 0.9277 6.8383
H -0.7894 1.4314 1.5474
S 0.4205 -1.4865 -5.8548
H 0.4584 -0.1727 -6.1116
C -1.2810 -1.2069 0.1618
C -0.8156 1.4114 3.5700
N 1.6693 -0.7118 -3.5519
C -0.3310 0.7887 4.7244
C -0.7718 -0.4696 -3.6139

Structure: CN1C[C@@H]2N[C@@H](CNc3ccccc3)CC[C@@H]2C[C@H]1S

45
C16H25N3S
H 4.6665 0.5766 -1.8416
H -0.3265 -3.0684 -2.1446
H 3.2292 -0.4629 -3.5526
H 2.3621 -2.4286 -2.2764
C -0.6601 0.0481 4.6236
H -3.1078 -1.4306 1.5935
C -2.7992 -0.6183 0.9328
C -0.6951 2.3884 4.1196
C -0.0880 -0.1012 -1.5845
H 3.1880 1.7797 -4.0893
H 0.2271 1.9581 -2.1028
H -0.3912 3.4034 4.3349
H 1.1795 -1.7389 -3.3929
H -0.7437 -1.2143 1.0764
H -2.2375 -1.8550 -1.4776
H -0.5137 0.8385 0.1640
C 2.5926 -0.3271 -2.6807
C -1.5217 2.1430 3.0339
C 0.8242 1.0870 -1.8304
H 0.3912 1.5333 5.7694
C 1.7289 -1.5610 -2.4646
C -1.4593 -0.9544 0.2850
C -0.2092 -2.5712 -1.1790
H 1.3620 1.3260 -0.8974
C 2.5087 2.0107 -3.2694
N -2.8125 0.6370 1.6619
H 0.2436 -3.2990 -0.5038
N -0.9957 0.2167 -0.4758
C -1.5838 -2.1437 -0.6505
N 1.7591 0.8224 -2.9126
C 0.7283 -1.3653 -1.3343
H -3.5518 -0.5351 0.1480
H -2.8273 1.4229 1.0311
H -1.7946 -1.2240 3.3299
H -2.0719 -2.9712 -0.1341
C -1.4907 -0.2085 3.5378
H -1.8628 2.9642 2.4153
C -1.9373 0.8404 2.7267
S 3.7667 -0.2004 -1.2307
C -0.2547 1.3422 4.9253
H 1.2763 -1.2144 -0.3970
H 3.0940 2.4070 -2.4290
H -0.6819 -0.2570 -2.4918
H -0.3279 -0.7783 5.2367
H 1.8179 2.7833 -3.6024

Structure: CN1C[C@@H]2N[C@@H](CNc3ccccc3)CC[C@H]2C[C@@H]1S

45
C16H25N3S
H 0.2936 -0.2467 -0.5954
H 3.2174 -0.4125 2.0143
C 3.0849 -0.1663 0.9457
H 1.1430 -2.0347 1.6855
C 0.2670 -0.5402 0.4644
H -3.2789 3.8708 0.3015
C 1.1500 -1.7631 0.6231
H 2.7289 1.9550 2.5888
H -0.7372 0.6799 -2.4818
C -1.5195 3.5735 -0.8950
H 1.8951 2.9391 1.3694
H -3.8151 -0.4902 -0.8653
H -1.6399 0.0012 0.9085
H -1.1490 4.5792 -0.7617
H 2.5791 -1.1732 -0.8672
C 0.5672 -2.9168 -0.1823
C -1.7356 -1.8938 0.1552
N -2.9655 -0.3514 -1.3924
C -3.1780 1.8756 -0.4579
C -0.8167 2.6581 -1.6717
C -1.2867 1.3633 -1.8502
H 3.5879 2.4826 1.1287
C -2.0788 -1.5031 -1.2937
C -2.7124 3.1745 -0.3012
H 0.2026 1.4985 1.1185
H -1.1783 -1.2996 -1.8697
H 0.1067 2.9525 -2.1512
H 3.2504 -2.2234 0.3760
C 0.8368 0.6186 1.2506
N 2.1795 0.9668 0.7849
C 2.6288 2.1474 1.5093
S 4.7755 0.2140 0.3947
N -1.0786 -0.8421 0.9289
H -2.6889 -2.0983 0.6543
H -1.3337 -3.9343 -0.4129
H -2.5711 -2.3505 -1.7751
H -0.9107 -3.5310 1.2462
H 4.4443 0.4003 -0.8894
C -0.8866 -3.1640 0.2185
H 0.6332 -2.6719 -1.2473
H -4.0983 1.5695 0.0253
H 1.1550 -3.8249 -0.0333
C 2.5639 -1.3939 0.2046
C -2.4668 0.9450 -1.2253
H 0.8352 0.3605 2.3232

Structure: CN1C[C@@H]2N[C@@H](CNc3ccccc3)CC[C@H]2C[C@H]1S

47
C15H24BN3O4
H 2.3606 1.7117 3.3337
C 0.5890 -0.3660 0.1602
O -1.8184 1.5473 2.6218
H 3.0191 -0.1724 -1.2738
H -2.7746 -0.2195 2.6467
B 2.2135 0.2012 2.1398
C -1.7775 -0.0489 0.7508
O 2.3240 -0.6298 3.2218
C -3.0825 -3.4422 -1.5912
C -1.0868 -3.2417 -0.5590
H 2.2766 -1.5583 2.9963
H 2.4183 -1.3775 0.6725
H -1.8451 1.9622 -0.1535
H -3.5012 0.9627 1.5577
N 0.9454 1.6959 -1.1964
O 0.8268 -0.7071 -2.3215
O 2.2718 1.5395 2.3924
H -1.5947 0.6707 -1.3139
H 0.3464 1.6474 0.8070
C 2.9184 0.4264 -0.3682
C 0.1606 1.0868 -0.1238
N -2.8878 -2.4058 -2.4050
H -2.4343 -0.7863 0.2866
H 2.4026 2.4685 0.1173
H -0.5801 -1.7840 1.4008
H 2.9274 2.2191 -1.5556
C -1.3488 1.0013 -0.3047
H -0.3706 -3.6440 0.1495
C -0.4638 -0.7163 1.2231
H -0.1781 -0.2596 2.1729
H -1.7601 2.3293 2.0701
C 0.5006 -1.3273 -1.0970
C -2.5510 0.5553 1.9140
C -1.7344 -1.7501 -2.2514
H 0.4394 3.6830 -0.6538
C 0.4488 3.0213 -1.5320
C 2.0558 -0.3424 0.6571
H -1.5398 -0.9317 -2.9307
H 1.0920 3.4649 -2.2896
H 1.2582 -2.0965 -0.9007
C 2.3428 1.7888 -0.7417
H -4.0244 -3.9648 -1.6893
C -0.7959 -2.0912 -1.2833
N -2.2279 -3.9200 -0.6871
H 0.8767 0.2614 -2.1648
H -0.5601 2.9541 -1.9322
H 3.9230 0.5843 0.0282

Structure: CN1CC[C@@H](B(O)O)[C@@]2([C@H](O)c3cncnc3)C[C@@H](CO)C[C@H]12

47
C15H24BN3O4
C 0.9291 -2.2226 -2.6676
O -0.8116 1.6082 1.7671
N 0.1984 -1.8349 3.9520
H -1.9421 0.2991 0.6505
H -0.7761 2.3677 -0.5096
H 2.5069 1.2127 -1.3208
C -0.5833 -2.8813 3.6925
H 0.5263 1.9227 -1.5735
C -0.0666 -0.8610 -0.9545
H 1.6626 -0.2267 1.2147
H 1.8251 3.9091 1.1133
H -2.5877 2.5819 -2.4735
C -1.3840 -0.5997 -1.6886
C -0.7859 -0.7991 2.0323
H 3.0862 -1.0671 -2.0695
C -1.5697 -1.9409 1.8954
H 0.0056 -2.2758 -3.2359
C 1.4969 0.5889 0.5031
C -1.3231 0.8893 -2.0647
H -2.3050 -2.0100 1.1011
C -2.6868 1.5601 -2.0966
O -3.3426 1.5666 -0.8321
H 1.7584 -2.2838 -3.3700
O 2.1743 1.8618 2.5784
B 1.7339 1.9435 1.2804
H 3.5506 0.4195 -0.1496
H 2.3791 2.7022 2.9903
H -2.8707 2.1780 -0.2618
C -0.9401 0.3582 1.0790
H -2.2306 -0.7862 -1.0270
H 2.4531 -1.7432 -0.5636
C 0.0887 -0.7973 3.1173
C 2.3359 -0.9196 -1.2916
H 0.7158 0.0608 3.3254
H -3.3557 1.0218 -2.7678
H -0.9012 0.9772 -3.0671
H -1.5217 -1.2348 -2.5597
C -0.3441 1.5293 -1.0560
C 0.0856 0.4096 -0.0812
H -1.3170 1.5522 2.5814
N 1.0259 -0.9734 -1.9282
O 1.6468 3.1245 0.5939
N -1.4766 -2.9921 2.7094
H -0.0999 -1.7709 -0.3324
H 0.9763 -3.0983 -2.0010
C 2.5521 0.4029 -0.5915
H -0.4911 -3.7292 4.3579

Structure: CN1CC[C@@H](B(O)O)[C@@]2([C@H](O)c3cncnc3)C[C@H](CO)C[C@@H]12

43
C15H25NOS
C 1.8867 -2.1158 1.1790
C -0.7534 2.0372 0.0940
H 1.2946 -2.1199 2.1021
H 0.1427 -4.2863 1.2838
C -1.0823 3.1563 -0.9001
O 0.4453 0.8634 -1.6244
C 1.1478 -1.2802 0.1307
H 2.6041 -4.1210 1.4857
H 0.3134 0.1435 1.5098
C -2.9644 1.8331 -0.8177
C 0.7473 -4.2100 0.3750
C -2.1190 1.3329 0.3415
H -4.1307 3.8765 -2.1126
H 1.7572 -1.2525 -0.7777
H -2.5450 1.6713 1.2835
H -0.6682 4.1194 -0.6038
C -3.0419 3.8714 -2.1249
H -2.6959 4.9036 -2.1529
H 2.4319 0.1817 2.9618
N -2.5435 3.2200 -0.9332
H -4.0357 1.7680 -0.6310
H 3.9412 0.7587 2.2546
C -0.1890 -1.9531 -0.1961
H -0.6746 2.8858 -1.8835
H -0.7073 -1.3763 -0.9631
H -0.3608 2.4226 1.0348
C 2.2386 0.8953 0.9304
H -2.7036 3.3680 -3.0436
S 3.5216 -1.4520 1.5865
C 2.0813 -3.5555 0.7129
H 0.5582 -3.3903 -1.6019
H 2.8508 0.9398 0.0279
C -0.0055 -3.3913 -0.6648
H -2.0370 0.2469 0.3704
H 2.7227 -3.5502 -0.1732
C 0.9307 0.1590 0.6029
H -0.9753 -3.8429 -0.8777
C 0.2248 1.0089 -0.4413
H -0.8182 -1.9435 0.7021
C 3.0199 0.2178 2.0422
H 0.9129 -5.2271 0.0176
H 2.0112 1.9235 1.2279
H -2.7336 1.2632 -1.7336

Structure: CN1CC[C@@H](C(=O)[C@@H]2CCS[C@@H]3CCCC[C@H]32)C1